# Calculated bonds broken and formed (gas phase, 298.15 K, bond dissociation enthalpies in kcal/mol, ±0.5 kcal/mol)

C=CCCC(C=C)CCO + O -> C=CC(CO)CCO + C=CC; broken C-C in C=CCCC(C=C)CCO 74.8, O-H in O 118.6; formed C-O in C=CC(CO)CCO 95.5, C-H in C=CC 87.4; ΔH 193.4 - 182.9 = 10.5 kcal/mol